## Conformers of C[S@@](=O)C[C@@](N)(C#N)S(C)(=O)=O (computed, isolated molecules, atoms numbered as in the SMILES, hydrogens last, from a machine-learned potential, ±0.1 kcal/mol)

conformer  shape                                                                                                      relative energy (kcal/mol)
1          C1-S2-C4-C5 -91°; S2-C4-C5-N6 -65°; C4-C5-N6-H18 -57°; C4-C5-S9-C10 -174°; hydrogen bond N6-H···O3 2.08 Å  0.00
2          C1-S2-C4-C5 -86°; S2-C4-C5-N6 -67°; C4-C5-N6-H18 59°; C4-C5-S9-C10 62°; hydrogen bond N6-H···O3 2.03 Å     1.51
3          C1-S2-C4-C5 -158°; S2-C4-C5-N6 -41°; C4-C5-N6-H18 70°; C4-C5-S9-C10 -172°                                  1.73
4          C1-S2-C4-C5 176°; S2-C4-C5-N6 -153°; C4-C5-N6-H18 -173°; C4-C5-S9-C10 -79°                                 1.75
5          C1-S2-C4-C5 -169°; S2-C4-C5-N6 56°; C4-C5-N6-H18 -38°; C4-C5-S9-C10 -170°; hydrogen bond N6-H···O3 2.09 Å  1.83